## Enthalpies of isomers of C6H12BrO3P (computed, isolated molecules, 298.15 K, ±2 kJ/mol)

isomer: enthalpy above the lowest of these (kJ/mol)
- COP(=O)(C/C=C/CBr)OC: 186.3
- O=P(O)(O)[C@@H]1CCC[C@@H](Br)C1: 0.0